Relaxed molecules, calculated positions (Å). Atoms in the order of the SMILES, hydrogens last

atom  x (Å)   y (Å)   z (Å)
C1    -2.204  1.315   -2.319
S2    -2.022  1.000   -0.567
C3    -1.863  -0.713  -0.499
S4    -1.898  -1.725  -1.781
C5    -1.630  -1.198  0.913
C6    -0.196  -1.725  1.095
C7    0.834   -0.660  0.837
C8    1.081   0.330   1.788
C9    1.982   1.355   1.531
C10   2.653   1.405   0.312
C11   2.419   0.420   -0.639
C12   1.515   -0.605  -0.378
H13   -1.315  0.980   -2.848
H14   -2.329  2.390   -2.423
H15   -3.073  0.788   -2.704
H16   -1.814  -0.388  1.621
H17   -2.339  -2.001  1.115
H18   -0.050  -2.562  0.414
H19   -0.100  -2.100  2.114
H20   0.561   0.298   2.738
H21   2.164   2.114   2.279
H22   3.354   2.202   0.110
H23   2.940   0.448   -1.587
H24   1.329   -1.367  -1.124

Bonds of each atom but hydrogen, with their lengths:
C1: S2 1.789, H13 1.087, H14 1.087, H15 1.087
S2: C1 1.789, C3 1.722
C3: S2 1.722, S4 1.634, C5 1.511
S4: C3 1.634
C5: C3 1.511, C6 1.539, H16 1.091, H17 1.090
C6: C5 1.539, C7 1.504, H18 1.089, H19 1.090
C7: C6 1.504, C8 1.395, C12 1.394
C8: C7 1.395, C9 1.389, H20 1.083
C9: C8 1.389, C10 1.392, H21 1.081
C10: C9 1.392, C11 1.389, H22 1.080
C11: C10 1.389, C12 1.391, H23 1.082
C12: C7 1.394, C11 1.391, H24 1.082

Double bond: C3=S4
Aromatic bonds: C7:C8, C7:C12, C8:C9, C9:C10, C10:C11, C11:C12

SMILES: CSC(=S)CCc1ccccc1

atom  x (Å)   y (Å)   z (Å)
C1    1.269   1.514   -2.932
C2    0.525   2.358   -2.215
O3    -0.104  2.123   -1.038
C4    0.079   0.821   -0.452
C5    -0.679  -0.217  -1.218
C6    -0.466  -1.539  -1.277
C7    0.626   -2.329  -0.675
C8    1.913   -1.965  -0.706
C9    0.202   -3.639  -0.074
Si10  -0.585  1.013   1.327
C11   0.397   2.368   2.150
C12   -0.363  -0.602  2.234
C13   -2.389  1.465   1.224
H14   1.705   1.876   -3.850
H15   1.437   0.487   -2.656
H16   0.350   3.376   -2.533
H17   1.148   0.603   -0.411
H18   -1.557  0.175   -1.721
H19   -1.210  -2.128  -1.804
H20   2.675   -2.598  -0.271
H21   2.242   -1.051  -1.180
H22   -0.519  -3.484  0.731
H23   -0.287  -4.261  -0.826
H24   1.055   -4.185  0.325
H25   1.458   2.117   2.190
H26   0.052   2.532   3.172
H27   0.292   3.304   1.601
H28   -0.965  -1.390  1.781
H29   0.677   -0.927  2.229
H30   -0.680  -0.497  3.273
H31   -2.967  0.672   0.749
H32   -2.806  1.634   2.218
H33   -2.524  2.377   0.641

Bonds of each atom but hydrogen, with their lengths:
C1: C2 1.334, H14 1.079, H15 1.077
C2: C1 1.334, O3 1.355, H16 1.081
O3: C2 1.355, C4 1.439
C4: O3 1.439, C5 1.496, Si10 1.909, H17 1.092
C5: C4 1.496, C6 1.340, H18 1.085
C6: C5 1.340, C7 1.476, H19 1.085
C7: C6 1.476, C8 1.338, C9 1.502
C8: C7 1.338, H20 1.082, H21 1.081
C9: C7 1.502, H22 1.092, H23 1.092, H24 1.089
Si10: C4 1.909, C11 1.865, C12 1.866, C13 1.863
C11: Si10 1.865, H25 1.091, H26 1.091, H27 1.090
C12: Si10 1.866, H28 1.090, H29 1.090, H30 1.091
C13: Si10 1.863, H31 1.090, H32 1.091, H33 1.091

Double bonds: C1=C2, C5=C6, C7=C8

C4 [C@H]: H17, C5, Si10 anticlockwise seen from O3
C5=C6 Z: C4 and C7 on the same side

SMILES: C=CO[C@H](/C=C\C(=C)C)[Si](C)(C)C

atom  x (Å)   y (Å)   z (Å)
N1    -2.420  2.344   0.159
C2    -1.880  1.321   0.092
C3    -1.176  0.072   0.002
C4    -0.970  -0.559  -1.355
C5    0.196   0.066   -0.662
C6    1.256   -0.786  -0.072
C7    1.842   -0.548  1.107
S8    1.528   0.767   2.213
H9    -1.304  -0.586  0.848
H10   -1.396  -0.048  -2.204
H11   -1.013  -1.637  -1.385
H12   0.507   1.032   -1.044
H13   1.584   -1.649  -0.638
H14   2.611   -1.212  1.475
H15   0.633   1.421   1.465

Bonds of each atom but hydrogen, with their lengths:
N1: C2 1.159
C2: N1 1.159, C3 1.437
C3: C2 1.437, C4 1.511, C5 1.524, H9 1.079
C4: C3 1.511, C5 1.493, H10 1.079, H11 1.079
C5: C3 1.524, C4 1.493, C6 1.482, H12 1.084
C6: C5 1.482, C7 1.338, H13 1.083
C7: C6 1.338, S8 1.747, H14 1.081
S8: C7 1.747, H15 1.337

Double bond: C6=C7
Triple bond: N1#C2

C6=C7 Z: C5 and S8 on the same side

SMILES: N#C[C@H]1C[C@@H]1/C=C\S

atom  x (Å)   y (Å)   z (Å)
C1    0.004   1.164   2.152
C2    0.023   0.022   1.172
O3    -0.524  -1.044  1.391
N4    0.693   0.252   0.005
C5    0.657   -0.725  -1.052
C6    -0.701  -0.797  -1.731
Cl7   -0.683  -2.072  -2.951
Br8   -1.152  0.912   -2.535
H9    0.180   0.768   3.148
H10   -0.988  1.612   2.140
H11   0.742   1.930   1.924
H12   0.965   1.192   -0.218
H13   1.419   -0.491  -1.791
H14   0.857   -1.708  -0.629
H15   -1.491  -1.016  -1.024

Bonds of each atom but hydrogen, with their lengths:
C1: C2 1.505, H9 1.086, H10 1.089, H11 1.088
C2: C1 1.505, O3 1.218, N4 1.365
O3: C2 1.218
N4: C2 1.365, C5 1.440, H12 1.004
C5: N4 1.440, C6 1.520, H13 1.087, H14 1.089
C6: C5 1.520, Cl7 1.765, Br8 1.942, H15 1.083
Cl7: C6 1.765
Br8: C6 1.942

Double bond: C2=O3

C6 [C@H]: H15, Cl7, Br8 anticlockwise seen from C5

SMILES: CC(=O)NC[C@H](Cl)Br